# Isomers, calculated (isolated molecules, 298.15 K, from a machine-learned potential, ±0.9 kJ/mol)

## C8H6N2S2

isomer: enthalpy above the lowest of these (kJ/mol)
- C(=N\c1ccsn1)/c1ccsc1: 0.0
- C(=N/c1ccsn1)/c1ccsc1: 22.3

## C7H12F2O

- CC(C)C/C(O)=C/C(F)F: 0.0
- CC(C)C/C(O)=C\C(F)F: 4.4